Conformers (calculated, isolated molecules, atoms numbered as in the SMILES, hydrogens last, machine-learned potential, ±0.4 kJ/mol)

**COCC[C@@H](N=O)P(C)C**

{"conformer": "1", "shape": "C1-O2-C3-C4 -178°; O2-C3-C4-C5 59°; C3-C4-C5-N6 67°; C4-C5-N6-O7 22°; C4-C5-P8-C9 -178°", "energy_above_the_lowest_kj_per_mol": 0.00}
{"conformer": "2", "shape": "C1-O2-C3-C4 71°; O2-C3-C4-C5 55°; C3-C4-C5-N6 69°; C4-C5-N6-O7 22°; C4-C5-P8-C9 -73°", "energy_above_the_lowest_kj_per_mol": 5.02}
{"conformer": "3", "shape": "C1-O2-C3-C4 -72°; O2-C3-C4-C5 -56°; C3-C4-C5-N6 160°; C4-C5-N6-O7 19°; C4-C5-P8-C9 175°", "energy_above_the_lowest_kj_per_mol": 5.25}
{"conformer": "4", "shape": "C1-O2-C3-C4 -179°; O2-C3-C4-C5 -179°; C3-C4-C5-N6 163°; C4-C5-N6-O7 20°; C4-C5-P8-C9 179°", "energy_above_the_lowest_kj_per_mol": 6.00}
{"conformer": "5", "shape": "C1-O2-C3-C4 -178°; O2-C3-C4-C5 62°; C3-C4-C5-N6 72°; C4-C5-N6-O7 19°; C4-C5-P8-C9 62°", "energy_above_the_lowest_kj_per_mol": 9.91}

**COCC[C@@H](N=O)S(C)(=O)=O**

{"conformer": "1", "shape": "C1-O2-C3-C4 -178°; O2-C3-C4-C5 61°; C3-C4-C5-N6 74°; C4-C5-N6-O7 -113°; C4-C5-S8-C9 -61°", "energy_above_the_lowest_kj_per_mol": 0.00}
{"conformer": "2", "shape": "C1-O2-C3-C4 -165°; O2-C3-C4-C5 89°; C3-C4-C5-N6 -170°; C4-C5-N6-O7 -106°; C4-C5-S8-C9 -53°", "energy_above_the_lowest_kj_per_mol": 2.85}
{"conformer": "3", "shape": "C1-O2-C3-C4 175°; O2-C3-C4-C5 -60°; C3-C4-C5-N6 160°; C4-C5-N6-O7 -113°; C4-C5-S8-C9 -65°", "energy_above_the_lowest_kj_per_mol": 3.52}
{"conformer": "4", "shape": "C1-O2-C3-C4 69°; O2-C3-C4-C5 55°; C3-C4-C5-N6 74°; C4-C5-N6-O7 -142°; C4-C5-S8-C9 -178°", "energy_above_the_lowest_kj_per_mol": 3.70}
{"conformer": "5", "shape": "C1-O2-C3-C4 180°; O2-C3-C4-C5 179°; C3-C4-C5-N6 69°; C4-C5-N6-O7 -127°; C4-C5-S8-C9 -174°", "energy_above_the_lowest_kj_per_mol": 7.08}

**COCCCN=O**

{"conformer": "1", "shape": "C1-O2-C3-C4 -177°; O2-C3-C4-C5 64°; C3-C4-C5-N6 72°; C4-C5-N6-O7 -124°", "energy_above_the_lowest_kj_per_mol": 0.00}
{"conformer": "2", "shape": "C1-O2-C3-C4 180°; O2-C3-C4-C5 -61°; C3-C4-C5-N6 177°; C4-C5-N6-O7 121°", "energy_above_the_lowest_kj_per_mol": 0.22}
{"conformer": "3", "shape": "C1-O2-C3-C4 177°; O2-C3-C4-C5 -63°; C3-C4-C5-N6 -68°; C4-C5-N6-O7 -133°", "energy_above_the_lowest_kj_per_mol": 0.54}
{"conformer": "4", "shape": "C1-O2-C3-C4 -179°; O2-C3-C4-C5 -60°; C3-C4-C5-N6 -172°; C4-C5-N6-O7 -120°", "energy_above_the_lowest_kj_per_mol": 1.49}
{"conformer": "5", "shape": "C1-O2-C3-C4 -179°; O2-C3-C4-C5 -176°; C3-C4-C5-N6 -65°; C4-C5-N6-O7 -123°", "energy_above_the_lowest_kj_per_mol": 4.82}

16
COCCCN=O conformer 1, 0.00 kJ/mol
C -0.15 0.14 2.41
O -0.48 0.45 1.08
C -0.43 -0.69 0.25
C -0.72 -0.25 -1.17
C 0.34 0.71 -1.71
N 1.58 -0.06 -1.96
O 2.54 0.37 -1.38
H -0.83 -0.61 2.83
H 0.87 -0.25 2.48
H -0.23 1.05 2.99
H 0.56 -1.16 0.32
H -1.17 -1.43 0.58
H -0.78 -1.13 -1.81
H -1.69 0.25 -1.19
H 0.03 1.08 -2.69
H 0.54 1.53 -1.03

16
COCCCN=O conformer 2, 0.22 kJ/mol
C -0.12 2.46 -0.79
O 0.13 1.32 0.01
C -0.82 0.31 -0.21
C -0.48 -0.87 0.67
C 0.90 -1.42 0.36
N 1.20 -2.51 1.31
O 1.42 -3.57 0.77
H -0.08 2.20 -1.85
H -1.10 2.89 -0.57
H 0.66 3.19 -0.57
H -0.80 0.01 -1.27
H -1.82 0.67 0.01
H -1.23 -1.65 0.52
H -0.52 -0.57 1.72
H 0.99 -1.80 -0.66
H 1.65 -0.65 0.54

16
COCCCN=O conformer 3, 0.54 kJ/mol
C 1.68 0.47 1.80
O 1.22 0.21 0.50
C 0.13 -0.69 0.51
C -0.35 -0.86 -0.92
C -0.87 0.43 -1.53
N -2.12 0.83 -0.84
O -3.01 1.14 -1.60
H 0.89 0.92 2.42
H 2.03 -0.44 2.29
H 2.51 1.17 1.72
H -0.68 -0.29 1.14
H 0.44 -1.65 0.92
H -1.13 -1.62 -0.95
H 0.48 -1.22 -1.53
H -0.16 1.24 -1.33
H -1.06 0.36 -2.60

16
COCCCN=O conformer 4, 1.49 kJ/mol
C -0.33 -1.49 2.06
O -0.20 -1.03 0.73
C -0.63 0.31 0.61
C -0.48 0.73 -0.84
C 0.96 0.62 -1.32
N 1.04 1.23 -2.67
O 1.42 0.47 -3.52
H 0.27 -0.89 2.74
H -1.37 -1.46 2.39
H 0.03 -2.52 2.08
H -0.02 0.95 1.26
H -1.67 0.40 0.92
H -0.83 1.76 -0.95
H -1.12 0.10 -1.46
H 1.60 1.24 -0.68
H 1.32 -0.40 -1.35